## Conformers of FC(F)(F)[C@H]1NCC[C@@H]2CCCCC[C@@H]2CS1 (calculated, isolated molecules, atoms numbered as in the SMILES, hydrogens last, from a machine-learned potential, ±0.4 kJ/mol)

conformer,shape,ΔE (kJ/mol)
1,F1-C2-C5-N6 174°,0.0
2,F1-C2-C5-N6 57°,0.9
3,F1-C2-C5-N6 55°,1.0
4,F1-C2-C5-N6 50°,1.1
5,F1-C2-C5-N6 179°,9.7